**Geometry and vibrations, computed (gas phase, Å, at the energy minimum)**

CC(C)[C@@]12CCCCC[C@H]1CCC[C@@H](CN)S2, C15H29NS:

Vibrational wavenumbers, cm⁻¹: 62, 86, 91, 115, 117, 152, 176, 185, 204, 219, 229, 254, 261, 265, 280, 304, 312, 322, 342, 365, 366, 400, 406, 439, 459, 483, 501, 524, 568, 571, 627, 727, 765, 795, 819, 833, 848, 856, 879, 884, 894, 920, 930, 936, 939, 961, 972, 978, 1007, 1030, 1039, 1063, 1084, 1100, 1101, 1119, 1125, 1133, 1138, 1144, 1170, 1187, 1204, 1217, 1227, 1237, 1240, 1267, 1279, 1292, 1301, 1323, 1327, 1341, 1352, 1359, 1376, 1377, 1379, 1387, 1390, 1396, 1396, 1397, 1401, 1406, 1407, 1410, 1424, 1480, 1485, 1487, 1488, 1490, 1494, 1496, 1498, 1499, 1506, 1513, 1517, 1526, 1662, 3004, 3006, 3012, 3019, 3020, 3021, 3026, 3030, 3033, 3038, 3038, 3042, 3047, 3057, 3058, 3061, 3065, 3067, 3069, 3078, 3092, 3092, 3106, 3107, 3113, 3126, 3136, 3498, 3586
Zero-point energy: 267.3 kcal/mol
Entropy at 298.15 K (vibrations below 60 cm^-1 counted as 60): 552.8 J/(mol K)
Rotational constants (GHz): 0.610, 0.324, 0.297

46
CC(C)[C@@]12CCCCC[C@H]1CCC[C@@H](CN)S2
C -1.64 -2.33 0.19
N -0.25 1.41 -4.41
H 1.35 1.55 2.67
H -1.64 1.89 0.40
C -0.57 0.03 0.26
H 1.15 1.58 -1.28
H -1.67 1.13 2.75
H 2.59 0.48 -3.11
H -0.48 -0.72 3.54
H 1.33 -0.75 -3.23
C 0.86 -0.50 0.60
H 1.49 0.39 0.60
H 0.58 -2.12 2.00
C 0.76 0.99 -2.12
H 1.17 -0.62 4.07
C 1.80 -0.04 -2.55
H 1.33 2.45 -3.58
H 0.72 -2.01 -0.97
H -1.59 -0.97 1.82
H -1.14 1.01 -4.15
H 0.10 2.06 0.45
C 1.49 -1.47 -0.42
H -3.85 -1.03 0.87
S -0.78 0.19 -1.57
C 0.41 1.97 -3.24
H -0.24 2.75 -2.84
C 2.45 -0.81 -1.40
C -0.73 1.45 0.83
C -1.71 -0.91 0.74
C -0.79 1.63 2.34
H 2.09 -1.28 2.12
C 1.01 -1.12 2.01
H -3.26 0.63 0.94
C 0.51 -0.36 3.24
H -0.71 -2.84 0.46
H -3.29 -0.24 -0.60
C -3.10 -0.34 0.47
H -2.47 -2.91 0.60
C 0.44 1.15 3.12
H 0.39 1.58 4.13
H 3.11 -0.13 -0.84
H 0.30 0.66 -4.81
H 3.10 -1.57 -1.84
H -0.93 2.69 2.53
H -1.73 -2.34 -0.89
H 2.06 -2.22 0.14

CC(C)[C@@]12CCCCC[C@H]1CCC[C@H](CN)S2, C15H29NS:

Vibrational wavenumbers, cm⁻¹: 51, 75, 112, 118, 127, 145, 158, 180, 207, 227, 236, 268, 274, 280, 291, 305, 307, 319, 337, 354, 362, 398, 427, 431, 446, 482, 487, 517, 540, 555, 666, 681, 736, 764, 814, 836, 859, 866, 882, 892, 904, 926, 931, 948, 966, 977, 980, 983, 1013, 1038, 1056, 1061, 1079, 1088, 1105, 1116, 1131, 1134, 1141, 1147, 1160, 1173, 1195, 1206, 1216, 1231, 1249, 1262, 1279, 1290, 1304, 1314, 1322, 1340, 1347, 1360, 1368, 1376, 1381, 1385, 1387, 1389, 1392, 1394, 1401, 1404, 1405, 1412, 1420, 1483, 1487, 1488, 1492, 1494, 1498, 1501, 1503, 1505, 1508, 1514, 1517, 1524, 1670, 3011, 3014, 3016, 3023, 3024, 3025, 3028, 3032, 3034, 3035, 3035, 3037, 3039, 3053, 3057, 3062, 3066, 3075, 3077, 3080, 3082, 3095, 3101, 3106, 3108, 3127, 3128, 3493, 3576
Zero-point energy: 267.2 kcal/mol
Entropy at 298.15 K (vibrations below 60 cm^-1 counted as 60): 552.2 J/(mol K)
Rotational constants (GHz): 0.577, 0.332, 0.300

46
CC(C)[C@@]12CCCCC[C@H]1CCC[C@H](CN)S2
C 1.87 -3.11 0.18
H -1.91 0.14 3.27
C -0.47 0.60 1.74
N 0.62 4.41 -0.91
S 1.08 1.33 -0.42
C 0.27 3.40 -1.91
C -0.74 1.18 -2.54
C -0.48 -0.96 -0.36
H 3.41 -1.66 0.48
H 0.13 0.63 -2.91
H 0.21 -4.38 -0.28
H 1.15 3.21 -2.52
H 1.87 -3.47 1.21
H -0.20 4.66 -0.37
H -2.83 0.72 -2.32
H -2.10 -0.88 1.85
H -1.86 -0.61 -2.91
H -0.24 1.91 3.43
H 1.29 4.02 -0.26
H -1.08 1.82 -3.36
H 0.97 0.64 3.37
C 2.36 -1.67 0.18
H -1.10 2.29 -0.70
H -0.62 -2.50 1.21
H 2.26 0.00 1.53
H -2.62 -1.12 -0.69
H 1.28 -1.35 2.01
C -0.27 2.07 -1.38
H 2.33 -1.25 -0.84
C 0.40 1.33 2.76
C -1.37 -0.39 2.49
H -0.78 -1.17 2.99
H -1.56 -2.82 -0.22
H 2.60 -3.73 -0.35
C -1.84 -0.35 -0.77
C 0.50 -3.34 -0.43
C 0.34 -0.04 0.58
H -0.48 3.83 -2.57
H 0.11 -1.02 -1.28
C -0.60 -2.43 0.12
H -2.14 0.43 -0.08
H 1.09 2.02 2.27
H 0.55 -3.19 -1.52
C -1.88 0.21 -2.19
C 1.58 -0.76 1.14
H -1.13 1.35 1.30

CO[C@@]1(OC(C)(C)CC=O)N(CCO)[C@@H](C)C[C@@]1(O)CCl, C14H26ClNO5:

Vibrational wavenumbers, cm⁻¹: 34, 37, 61, 72, 78, 104, 121, 126, 130, 144, 150, 170, 191, 196, 209, 231, 238, 252, 258, 274, 287, 303, 306, 320, 327, 344, 348, 357, 390, 401, 428, 438, 446, 474, 496, 511, 545, 554, 611, 656, 675, 700, 710, 731, 776, 831, 861, 878, 891, 900, 917, 930, 940, 956, 972, 989, 1002, 1007, 1027, 1050, 1061, 1088, 1101, 1107, 1123, 1132, 1148, 1164, 1182, 1185, 1189, 1201, 1214, 1217, 1222, 1240, 1257, 1269, 1287, 1305, 1307, 1313, 1334, 1370, 1375, 1386, 1391, 1399, 1400, 1415, 1417, 1427, 1440, 1443, 1444, 1473, 1479, 1486, 1488, 1494, 1498, 1501, 1506, 1508, 1512, 1526, 1535, 1537, 1780, 2929, 2991, 3012, 3021, 3022, 3035, 3039, 3042, 3051, 3059, 3064, 3094, 3105, 3113, 3115, 3118, 3130, 3134, 3135, 3136, 3144, 3161, 3165, 3192, 3722, 3770
Zero-point energy: 252.7 kcal/mol
Entropy at 298.15 K (vibrations below 60 cm^-1 counted as 60): 658.9 J/(mol K)
Rotational constants (GHz): 0.317, 0.281, 0.199

47
CO[C@@]1(OC(C)(C)CC=O)N(CCO)[C@@H](C)C[C@@]1(O)CCl
H -1.13 -0.15 -1.91
N -0.95 0.99 -0.19
C 1.16 1.14 0.92
H 1.49 0.10 2.79
O -3.55 0.82 -1.25
H -2.86 3.05 0.13
O 0.59 -0.69 -0.60
C 0.08 0.14 0.40
C 0.94 -2.08 -0.47
H 2.09 -3.48 0.66
O -0.41 -0.58 1.51
H -3.19 0.72 -0.36
H -1.87 3.98 1.25
H 0.86 3.20 1.49
C -2.07 2.98 0.87
Cl 3.03 1.87 2.79
H -0.16 2.04 2.36
H -2.72 1.24 -3.05
H -2.56 2.53 -1.87
H -2.44 2.37 1.70
C -1.16 0.90 -1.63
H 0.90 -2.20 -2.63
H -2.21 -1.19 0.63
C -2.53 1.45 -2.00
H -0.04 -4.00 -0.59
O 1.90 1.61 -0.18
H 2.79 -0.11 1.59
H -1.05 -2.64 -1.11
H 3.30 -1.83 -3.12
C -0.30 -2.96 -0.38
H -1.92 -1.61 2.33
C 2.83 -1.54 -2.17
H 2.31 0.84 -0.61
C 1.62 -2.36 -1.82
H -0.42 3.00 -0.51
H 2.84 -1.89 0.56
C 2.07 0.58 2.01
C 0.29 2.28 1.39
H -0.74 -2.92 0.61
H 1.91 -3.41 -1.88
H -0.38 1.43 -2.19
C 1.89 -2.41 0.67
H 1.44 -2.16 1.63
C -1.80 -0.83 1.58
H -2.35 0.06 1.89
O 3.31 -0.64 -1.52
C -0.79 2.38 0.31

CO[C@@]1(OC(C)(C)CC=O)N(CCO)[C@H](C)C[C@]1(O)CCl, C14H26ClNO5:

Vibrational wavenumbers, cm⁻¹: 37, 57, 74, 83, 96, 102, 105, 129, 143, 160, 171, 195, 212, 220, 233, 244, 245, 247, 261, 262, 284, 290, 309, 318, 330, 336, 360, 375, 378, 386, 403, 431, 449, 474, 481, 497, 512, 559, 577, 610, 618, 686, 712, 733, 760, 809, 840, 872, 887, 912, 920, 923, 943, 968, 969, 993, 1012, 1034, 1045, 1065, 1071, 1086, 1094, 1110, 1121, 1130, 1156, 1171, 1179, 1186, 1194, 1211, 1215, 1228, 1234, 1262, 1264, 1268, 1278, 1295, 1304, 1328, 1346, 1348, 1386, 1392, 1398, 1405, 1410, 1421, 1425, 1425, 1437, 1442, 1454, 1470, 1477, 1484, 1484, 1486, 1495, 1496, 1500, 1502, 1508, 1519, 1524, 1531, 1771, 2970, 2996, 3012, 3020, 3028, 3035, 3039, 3041, 3047, 3059, 3076, 3102, 3112, 3116, 3117, 3122, 3123, 3127, 3132, 3133, 3134, 3144, 3163, 3205, 3752, 3786
Zero-point energy: 252.8 kcal/mol
Entropy at 298.15 K (vibrations below 60 cm^-1 counted as 60): 650.9 J/(mol K)
Rotational constants (GHz): 0.351, 0.257, 0.220

47
CO[C@@]1(OC(C)(C)CC=O)N(CCO)[C@H](C)C[C@]1(O)CCl
H 1.99 -1.09 1.17
O 0.76 -0.34 -1.11
C -0.24 1.47 -2.48
H -2.02 1.42 0.17
C -1.56 1.20 1.13
H -0.88 -1.53 -2.54
C 2.01 0.50 -2.85
H 0.03 2.40 -3.00
C 0.82 -2.90 -0.44
C -1.73 -1.50 -1.87
H -2.61 -1.16 -2.41
H 1.19 -2.13 2.36
H -0.60 0.77 -3.23
C 0.82 2.80 0.01
H 2.92 0.13 -2.38
H 2.21 2.64 -1.53
H 1.59 -0.28 -3.48
H -2.56 -1.19 1.36
Cl 1.17 -4.40 0.48
C -0.30 -0.56 -0.20
H 0.19 -3.20 -1.27
H -3.41 1.38 2.14
C 1.68 1.94 -0.87
H -0.51 -0.53 2.78
H 1.76 -2.51 -0.80
N -0.35 0.40 0.89
O -1.08 -2.44 1.00
C 1.03 -1.38 1.59
H 1.55 0.34 3.74
H 2.27 1.35 -3.48
H 2.43 1.45 -0.26
H -1.92 -2.49 -1.46
C 0.27 -0.17 2.10
H -0.85 -3.26 1.46
H 1.97 1.16 2.23
H -1.24 2.15 1.57
H -0.20 3.01 -0.34
C -2.63 0.62 2.06
H -1.05 1.69 -1.80
O 1.23 3.34 1.01
O -1.54 -0.56 -0.82
C 0.13 -1.90 0.48
C 1.00 0.91 -1.79
C 1.14 0.82 2.85
O -3.24 -0.56 1.61
H -2.22 0.49 3.07
H 0.58 1.70 3.16